Computed bond dissociation enthalpy by substituent (gas phase, 298.15 K, from a machine-learned potential, ±3 kJ/mol)

| substituent | molecule | product | bond dissociation enthalpy (kJ/mol) |
| --- | --- | --- | --- |
| aminomethyl | NCCNC(=O)COC(F)(F)F | NCCN[C]=O + [CH2]OC(F)(F)F | 366 |
| H | CNC(=O)COC(F)(F)F | CN[C]=O + [CH2]OC(F)(F)F | 367 |
| 4-methylphenyl | Cc1ccc(CNC(=O)COC(F)(F)F)cc1 | Cc1ccc(CN[C]=O)cc1 + [CH2]OC(F)(F)F | 367 |
| 2-thienyl | O=C(COC(F)(F)F)NCc1cccs1 | O=[C]NCc1cccs1 + [CH2]OC(F)(F)F | 367 |
| acetyl | CC(=O)CNC(=O)COC(F)(F)F | CC(=O)CN[C]=O + [CH2]OC(F)(F)F | 367 |
| phenoxy | O=C(COC(F)(F)F)NCOc1ccccc1 | O=[C]NCOc1ccccc1 + [CH2]OC(F)(F)F | 368 |